**Calculated bond dissociation enthalpies of C=CCOC(=O)C(N)C=O (gas phase, 298.15 K, some bonds left out, ±0.02 eV)**

bond: radicals formed; bond dissociation enthalpy (eV)
C-C: [CH]=C + [CH2]OC(=O)C(N)C=O; 4.345
C-O: C=CC[O] + NC([C]=O)C=O; 4.365
C-C: C=CCO[C]=O + N[CH]C=O; 2.911
C-N: C=CCOC(=O)[CH]C=O + [NH2]; 3.384
C-C: C=CCOC(=O)[CH]N + [CH]=O; 2.748
C-H: [CH]=CCOC(=O)C(N)C=O + [H]; 4.845
C-H: C=[C]COC(=O)C(N)C=O + [H]; 4.772
C-H: C=C[CH]OC(=O)C(N)C=O + [H]; 3.711
C-H: C=CCOC(=O)[C](N)C=O + [H]; 2.977
N-H: C=CCOC(=O)C([NH])C=O + [H]; 4.522
C-H: C=CCOC(=O)C(N)[C]=O + [H]; 3.927